Calculated positions (Å) and forces (kJ/mol/Å, ±0.9), one bond to hydrogen stretched or pressed. Atoms in the order of the SMILES, hydrogens last

molecule                         bond     relaxed length (Å)  length (Å)  force on H, away from its neighbour (kJ/mol/Å)  energy above the relaxed shape (kJ/mol)
C=C(S)/C=C\C(=O)O                C1–H10   1.082               0.951       644.9                                           36.9
COC(=O)[C@@H]1C[C@@H]1C(N)=O     N9–H19   1.008               0.887       780.4                                           41.3
C=C(CO/C=C\N(C)C)C1CCC1          C11–H28  1.091               1.002       356.4                                           14.3
O[C@H](C1CC1)[C@@H](O)CC(F)F     C9–H23   1.087               0.999       367.3                                           14.7
C1=C[C@H](C2CC2)C=C[C@H]1C1CCC1  C13–H30  1.092               0.960       612.8                                           35.4
CC(=O)CN1CCN=N1                  C6–H16   1.098               1.208       -237.4                                          14.6

C=C(S)/C=C\C(=O)O:

atom x y z Fx Fy Fz
C1 -0.964 -2.338 0.928 -229.1 453.0 361.0
C2 -0.558 -1.063 0.772 -9.2 6.8 10.9
S3 -1.060 0.102 1.995 0.4 1.4 -0.5
C4 0.403 -0.793 -0.299 -1.2 -5.5 2.4
C5 0.863 0.321 -0.895 1.9 2.8 -3.2
C6 0.438 1.722 -0.742 0.8 -0.1 1.4
O7 -0.627 2.142 -0.354 -0.6 0.7 -1.1
O8 1.408 2.553 -1.174 0.5 -0.7 -0.9
H9 -1.688 -2.607 1.682 -1.7 8.5 4.4
H10 -0.612 -3.028 0.376 238.9 -467.0 -375.2
H11 -1.201 1.153 1.177 0.1 0.4 0.6
H12 0.844 -1.710 -0.677 0.1 0.2 -1.1
H13 1.647 0.195 -1.629 -0.6 -0.2 0.9
H14 1.058 3.448 -1.084 -0.4 -0.4 0.5

COC(=O)[C@@H]1C[C@@H]1C(N)=O:

atom x y z Fx Fy Fz
C1 1.421 2.456 1.414 3.8 -0.4 -0.7
O2 1.349 1.645 0.234 4.4 2.1 -0.4
C3 0.223 0.940 0.110 -11.3 0.3 10.7
O4 -0.674 0.981 0.924 6.4 -5.3 -8.2
C5 0.225 0.154 -1.143 -0.2 1.1 -0.8
C6 -1.086 -0.332 -1.687 -0.6 2.2 -4.3
C7 -0.107 -1.341 -1.184 2.5 -3.5 5.1
C8 -0.352 -2.247 -0.011 2.2 -6.5 -7.0
N9 -1.177 -1.811 0.975 135.6 -749.6 -88.8
O10 0.141 -3.360 -0.013 -1.5 2.5 0.1
H11 0.616 3.185 1.418 -1.6 0.7 0.1
H12 1.346 1.835 2.302 0.0 -0.3 -0.2
H13 2.385 2.948 1.368 -1.7 -0.9 -0.1
H14 0.993 0.451 -1.839 -1.0 -0.7 0.0
H15 -1.946 -0.136 -1.065 -1.1 1.0 1.7
H16 -1.247 -0.264 -2.752 0.1 -0.9 1.1
H17 0.467 -1.869 -1.930 0.5 -1.2 -0.3
H18 -1.234 -2.409 1.779 -0.4 -3.4 -3.6
H19 -1.321 -0.943 1.084 -136.1 762.5 95.5

C=C(CO/C=C\N(C)C)C1CCC1:

atom x y z Fx Fy Fz
C1 1.345 -1.130 -2.714 -1.9 -0.6 1.1
C2 1.047 -1.056 -1.416 -1.0 -1.4 -0.3
C3 2.106 -0.744 -0.396 -0.1 -1.1 1.2
O4 1.688 0.242 0.542 0.1 0.4 -0.7
C5 1.500 1.479 -0.015 0.0 0.9 -1.3
C6 0.795 2.466 0.556 1.4 -3.6 1.5
N7 0.105 2.488 1.769 -0.2 4.0 -1.8
C8 -0.495 1.244 2.216 0.6 -2.2 -0.4
C9 -0.821 3.600 1.880 -1.1 -3.2 3.6
C10 -0.319 -1.291 -0.864 -3.6 7.2 -0.1
C11 -0.522 -2.407 0.193 -205.2 259.6 63.4
C12 -1.920 -2.644 -0.420 -4.3 5.6 1.6
C13 -1.422 -1.958 -1.712 1.2 0.4 1.7
H14 0.600 -1.397 -3.450 0.9 0.8 0.2
H15 2.347 -0.927 -3.070 0.6 0.2 -0.4
H16 2.318 -1.626 0.209 0.0 0.3 -0.3
H17 3.031 -0.428 -0.887 0.4 0.6 -0.3
H18 2.009 1.664 -0.952 -0.4 -0.5 1.3
H19 0.818 3.411 0.032 -0.1 1.5 -0.6
H20 -0.901 1.393 3.215 -0.4 0.4 1.3
H21 0.248 0.456 2.247 -0.7 0.9 -0.3
H22 -1.314 0.927 1.555 0.0 -0.1 0.1
H23 -0.322 4.524 1.601 1.2 2.3 -0.9
H24 -1.151 3.689 2.914 -0.1 -0.1 -2.1
H25 -1.708 3.473 1.243 0.1 -0.3 0.0
H26 -0.697 -0.354 -0.448 0.7 0.0 -1.5
H27 -0.456 -2.131 1.243 -4.6 5.9 1.2
H28 0.087 -3.182 0.011 216.0 -275.8 -65.6
H29 -2.276 -3.669 -0.495 1.0 -0.4 0.7
H30 -2.673 -2.038 0.082 -0.4 -1.2 -1.9
H31 -0.995 -2.690 -2.397 0.4 -0.3 -0.4
H32 -2.109 -1.313 -2.255 -0.6 -0.3 -0.2

O[C@H](C1CC1)[C@@H](O)CC(F)F:

atom x y z Fx Fy Fz
O1 1.097 -0.355 -2.110 2.1 -0.1 0.0
C2 0.650 0.170 -0.861 2.1 -0.8 1.3
C3 1.381 -0.464 0.285 -1.7 0.8 -1.8
C4 2.789 -0.008 0.563 2.5 -0.9 -1.2
C5 1.679 0.348 1.510 -0.7 1.4 -0.5
C6 -0.850 -0.089 -0.861 -2.1 1.6 4.6
O7 -1.112 -1.476 -0.998 -2.8 0.2 1.8
C8 -1.527 0.369 0.414 5.2 7.8 -1.7
C9 -3.020 0.224 0.329 113.1 322.8 74.3
F10 -3.517 1.063 -0.625 -1.3 6.6 -5.7
F11 -3.584 0.597 1.510 -1.9 4.1 9.0
H12 2.048 -0.475 -2.052 -1.3 0.0 -0.3
H13 0.816 1.254 -0.834 -0.3 1.5 0.2
H14 1.169 -1.514 0.431 0.0 -0.5 0.1
H15 3.188 0.789 -0.050 -0.7 -0.9 0.6
H16 3.511 -0.746 0.877 -0.7 1.2 0.1
H17 1.348 1.376 1.524 0.2 -1.2 -0.1
H18 1.647 -0.153 2.465 0.0 -0.2 1.3
H19 -1.273 0.453 -1.712 0.0 0.2 -1.6
H20 -0.608 -1.769 -1.762 1.1 -1.1 -1.6
H21 -1.173 -0.229 1.252 0.7 -0.6 0.8
H22 -1.304 1.418 0.614 0.3 -1.8 0.1
H23 -3.327 -0.702 0.112 -114.0 -340.0 -79.5

C1=C[C@H](C2CC2)C=C[C@H]1C1CCC1:

atom x y z Fx Fy Fz
C1 -1.301 -0.015 0.070 -1.7 -1.8 -0.7
C2 -0.974 1.031 0.829 0.0 -0.6 -1.9
C3 0.392 1.648 0.864 3.3 -2.3 -0.8
C4 0.327 3.123 0.524 -2.0 2.9 -0.4
C5 1.370 4.049 1.076 3.3 0.0 1.8
C6 -0.044 4.107 1.595 1.4 -0.6 -0.9
C7 1.352 0.936 -0.042 -2.4 -1.8 -1.6
C8 1.024 -0.111 -0.801 -1.3 1.8 1.4
C9 -0.334 -0.747 -0.810 2.2 -0.5 -1.7
C10 -0.242 -2.215 -0.402 2.5 -0.6 14.5
C11 -1.485 -3.118 -0.564 -1.7 1.5 -0.1
C12 -0.532 -4.267 -0.956 3.2 -6.4 9.4
C13 0.528 -3.201 -1.309 46.2 -162.4 557.8
H14 -2.318 -0.392 0.092 1.4 0.4 -0.2
H15 -1.729 1.499 1.450 -1.5 1.1 1.2
H16 0.775 1.587 1.892 -0.4 0.1 0.3
H17 -0.032 3.336 -0.475 0.4 -0.7 0.6
H18 2.120 3.618 1.725 -1.7 1.5 -2.1
H19 1.717 4.862 0.456 -1.0 -1.4 0.9
H20 -0.226 3.714 2.584 -0.5 0.3 0.6
H21 -0.649 4.958 1.324 -0.3 -0.1 0.1
H22 2.360 1.332 -0.083 0.8 0.5 0.2
H23 1.774 -0.559 -1.443 0.7 -0.2 0.1
H24 -0.718 -0.738 -1.839 -0.4 1.1 -0.3
H25 0.135 -2.280 0.622 -2.5 1.0 0.1
H26 -2.079 -2.795 -1.421 -0.3 -0.1 1.0
H27 -2.140 -3.257 0.293 0.1 0.0 -0.4
H28 -0.231 -4.840 -0.080 -2.8 -0.1 -1.8
H29 -0.850 -4.954 -1.737 0.6 1.7 -1.3
H30 0.454 -2.936 -2.229 -48.3 168.6 -587.2
H31 1.569 -3.410 -1.078 2.4 -3.0 11.3

CC(=O)CN1CCN=N1:

atom x y z Fx Fy Fz
C1 0.295 0.255 -3.055 2.1 1.2 1.1
C2 -0.259 0.335 -1.657 -2.0 1.2 -0.7
O3 -1.413 0.612 -1.429 1.3 -0.2 0.4
C4 0.733 0.033 -0.550 0.8 0.9 -3.5
N5 0.228 0.357 0.756 -10.7 -16.2 3.0
C6 -0.806 -0.483 1.351 47.4 -196.9 -42.0
C7 -0.568 -0.161 2.816 5.3 -9.2 -5.0
N8 0.858 0.246 2.850 -1.9 -0.7 2.1
N9 1.241 0.510 1.697 2.5 0.4 0.0
H10 -0.518 0.220 -3.772 -1.3 0.0 -0.8
H11 0.944 -0.612 -3.172 0.3 -1.0 0.2
H12 0.901 1.143 -3.243 -0.7 -0.7 0.3
H13 1.001 -1.032 -0.639 -1.4 0.6 3.1
H14 1.646 0.604 -0.714 0.2 0.7 0.0
H15 -1.785 -0.202 0.984 1.2 -10.7 -4.8
H16 -0.596 -1.647 1.105 -41.5 229.0 47.0
H17 -0.731 -0.984 3.503 -0.4 0.7 0.8
H18 -1.154 0.699 3.144 -0.9 0.9 -1.6